Computed electron affinities of radicals (gas phase, 298.15 K, from a machine-learned potential, ±2 kJ/mol)

radical: anion; electron affinity (kJ/mol)
- N#Cc1ccc(-c2ccnc([S])n2)cc1: N#Cc1ccc(-c2ccnc([S-])n2)cc1; 302
- N#Cc1ccnc([O])n1: N#Cc1ccnc([O-])n1; 380